**Enthalpies of homolysis (calculated, isolated molecules, 298.15 K, some bonds left out, from a machine-learned potential, ±2 kJ/mol)**

NCC#Cc1cccc(O)n1:

| bond | radicals formed | enthalpy of homolysis (kJ/mol) |
| --- | --- | --- |
| C-C | [C]#CCN + Oc1ccc[c]n1 | 562 |
| C-C | [CH2]N + [C]#Cc1cccc(O)n1 | 486 |
| C-H | NCC#Cc1[c]ccc(O)n1 + hydrogen atom, [H] | 483 |
| C-H | NCC#Cc1cc[c]c(O)n1 + hydrogen atom, [H] | 482 |
| C-O | NCC#Cc1ccc[c]n1 + hydroxyl radical, [OH] | 481 |
| C-H | NCC#Cc1c[c]cc(O)n1 + hydrogen atom, [H] | 472 |
| N-H | [NH]CC#Cc1cccc(O)n1 + hydrogen atom, [H] | 424 |
| O-H | NCC#Cc1cccc([O])n1 + hydrogen atom, [H] | 407 |
| C-H | N[CH]C#Cc1cccc(O)n1 + hydrogen atom, [H] | 329 |
| C-N | amino radical, [NH2] + [CH2]C#Cc1cccc(O)n1 | 298 |

NCC(=O)C(=NO)c1c(F)nc(Br)c2nc(S)n(B(O)O)c12:

| bond | radicals formed | enthalpy of homolysis (kJ/mol) |
| --- | --- | --- |
| B-O | NCC(=O)C(=NO)c1c(F)nc(Br)c2nc(S)n([B]O)c12 + hydroxyl radical, [OH] | 639 |
| C-F | NCC(=O)C(=NO)c1[c]nc(Br)c2nc(S)n(B(O)O)c12 + fluorine atom, [F] | 524 |
| O-H | NCC(=O)C(=NO)c1c(F)nc(Br)c2nc(S)n(B([O])O)c12 + hydrogen atom, [H] | 504 |
| B-N | NCC(=O)C(=NO)c1c(F)nc(Br)c2c1[N]C(S)=N2 + O[B]O | 487 |
| C-C | NCC(=O)[C]=NO + OB(O)n1c(S)nc2c(Br)nc(F)[c]c21 | 477 |
| N-H | [NH]CC(=O)C(=NO)c1c(F)nc(Br)c2nc(S)n(B(O)O)c12 + hydrogen atom, [H] | 426 |
| C-C | NC[C]=O + ON=[C]c1c(F)nc(Br)c2nc(S)n(B(O)O)c12 | 386 |
| C-S | NCC(=O)C(=NO)c1c(F)nc(Br)c2n[c]n(B(O)O)c12 + sulfanyl radical, [SH] | 383 |
| C-C | [CH2]N + O=[C]C(=NO)c1c(F)nc(Br)c2nc(S)n(B(O)O)c12 | 351 |
| C-N | amino radical, [NH2] + [CH2]C(=O)C(=NO)c1c(F)nc(Br)c2nc(S)n(B(O)O)c12 | 351 |
| O-H | NCC(=O)C(=N[O])c1c(F)nc(Br)c2nc(S)n(B(O)O)c12 + hydrogen atom, [H] | 346 |
| S-H | NCC(=O)C(=NO)c1c(F)nc(Br)c2nc([S])n(B(O)O)c12 + hydrogen atom, [H] | 342 |
| C-Br | NCC(=O)C(=NO)c1c(F)n[c]c2nc(S)n(B(O)O)c12 + bromine atom, [Br] | 330 |
| C-H | N[CH]C(=O)C(=NO)c1c(F)nc(Br)c2nc(S)n(B(O)O)c12 + hydrogen atom, [H] | 327 |
| N-O | [N]=C(C(=O)CN)c1c(F)nc(Br)c2nc(S)n(B(O)O)c12 + hydroxyl radical, [OH] | 272 |

NCC(=O)c1nnns1:

| bond | radicals formed | enthalpy of homolysis (kJ/mol) |
| --- | --- | --- |
| N-H | [NH]CC(=O)c1nnns1 + hydrogen atom, [H] | 424 |
| C-C | NC[C]=O + [c]1nnns1 | 413 |
| C-C | [CH2]N + O=[C]c1nnns1 | 347 |
| C-N | amino radical, [NH2] + [CH2]C(=O)c1nnns1 | 332 |
| C-H | N[CH]C(=O)c1nnns1 + hydrogen atom, [H] | 298 |

NCC(Cl)C1CNSC1:

| bond | radicals formed | enthalpy of homolysis (kJ/mol) |
| --- | --- | --- |
| N-H | [NH]CC(Cl)C1CNSC1 + hydrogen atom, [H] | 425 |
| C-H | NC[C](Cl)C1CNSC1 + hydrogen atom, [H] | 411 |
| C-H | NCC(Cl)[C]1CNSC1 + hydrogen atom, [H] | 399 |
| C-H | NCC(Cl)C1[CH]NSC1 + hydrogen atom, [H] | 398 |
| C-H | NCC(Cl)C1[CH]SNC1 + hydrogen atom, [H] | 382 |
| C-H | N[CH]C(Cl)C1CNSC1 + hydrogen atom, [H] | 376 |
| C-C | NC[CH]Cl + [CH]1CNSC1 | 362 |
| C-N | amino radical, [NH2] + [CH2]C(Cl)C1CNSC1 | 361 |
| C-Cl | NC[CH]C1CNSC1 + chlorine atom, [Cl] | 361 |
| C-C | [CH2]N + Cl[CH]C1CNSC1 | 342 |
| N-H | NCC(Cl)C1C[N]SC1 + hydrogen atom, [H] | 330 |

NCC(F)(F)n1ncnn1:

| bond | radicals formed | enthalpy of homolysis (kJ/mol) |
| --- | --- | --- |
| C-H | NCC(F)(F)n1n[c]nn1 + hydrogen atom, [H] | 510 |
| C-F | NC[C](F)n1ncnn1 + fluorine atom, [F] | 496 |
| N-H | [NH]CC(F)(F)n1ncnn1 + hydrogen atom, [H] | 428 |
| C-N | NC[C](F)F + C1=N[N]N=N1 | 423 |
| C-C | [CH2]N + F[C](F)n1ncnn1 | 395 |
| C-H | N[CH]C(F)(F)n1ncnn1 + hydrogen atom, [H] | 388 |
| C-N | amino radical, [NH2] + [CH2]C(F)(F)n1ncnn1 | 373 |

NCC(F)C1SCCS1:

| bond | radicals formed | enthalpy of homolysis (kJ/mol) |
| --- | --- | --- |
| C-F | NC[CH]C1SCCS1 + fluorine atom, [F] | 475 |
| N-H | [NH]CC(F)C1SCCS1 + hydrogen atom, [H] | 423 |
| C-H | NC[C](F)C1SCCS1 + hydrogen atom, [H] | 411 |
| C-H | NCC(F)C1S[CH]CS1 + hydrogen atom, [H] | 385 |
| C-H | N[CH]C(F)C1SCCS1 + hydrogen atom, [H] | 383 |
| C-N | amino radical, [NH2] + [CH2]C(F)C1SCCS1 | 366 |
| C-H | NCC(F)[C]1SCCS1 + hydrogen atom, [H] | 363 |
| C-C | [CH2]N + F[CH]C1SCCS1 | 352 |

NCC1(C(N)=O)CCOCC1:

| bond | radicals formed | enthalpy of homolysis (kJ/mol) |
| --- | --- | --- |
| N-H | [NH]C(=O)C1(CN)CCOCC1 + hydrogen atom, [H] | 471 |
| C-H | NCC1(C(N)=O)[CH]COCC1 + hydrogen atom, [H] | 418 |
| N-H | [NH]CC1(C(N)=O)CCOCC1 + hydrogen atom, [H] | 417 |
| C-N | NCC1([C]=O)CCOCC1 + amino radical, [NH2] | 415 |
| C-H | NCC1(C(N)=O)C[CH]OCC1 + hydrogen atom, [H] | 403 |
| C-H | N[CH]C1(C(N)=O)CCOCC1 + hydrogen atom, [H] | 389 |
| C-N | amino radical, [NH2] + [CH2]C1(C(N)=O)CCOCC1 | 368 |
| C-C | NC[C]1CCOCC1 + N[C]=O | 362 |
| C-C | [CH2]N + NC(=O)[C]1CCOCC1 | 320 |